**Computed effects of one substituent (gas phase, 298.15 K, machine-learned potential, ±0.5 kcal/mol)**

**Bond dissociation enthalpy**

substituent	molecule	product	bond dissociation enthalpy (kcal/mol)
isopropyl	CC(C)N1CCN(CN)CC1	CC(C)N1[CH]CN(CN)CC1 + [H]	92.0
tert-butyl	CC(C)(C)N1CCN(CN)CC1	CC(C)(C)N1[CH]CN(CN)CC1 + [H]	92.1
vinyl	C=CN1CCN(CN)CC1	C=CN1[CH]CN(CN)CC1 + [H]	92.8
H	NCN1CCNCC1	NCN1C[CH]NCC1 + [H]	93.0
acetyl	CC(=O)N1CCN(CN)CC1	CC(=O)N1[CH]CN(CN)CC1 + [H]	93.1
methyl	CN1CCN(CN)CC1	CN1[CH]CN(CN)CC1 + [H]	93.1
dimethylamino	CN(C)N1CCN(CN)CC1	CN(C)N1[CH]CN(CN)CC1 + [H]	93.2
ethyl	CCN1CCN(CN)CC1	CCN1[CH]CN(CN)CC1 + [H]	93.2
carbamoyl	NCN1CCN(C(N)=O)CC1	NCN1C[CH]N(C(N)=O)CC1 + [H]	93.3
phenyl	NCN1CCN(c2ccccc2)CC1	NCN1C[CH]N(c2ccccc2)CC1 + [H]	93.3
aminomethyl	NCN1CCN(CN)CC1	NCN1[CH]CN(CN)CC1 + [H]	93.4
cyclopropyl	NCN1CCN(C2CC2)CC1	NCN1C[CH]N(C2CC2)CC1 + [H]	93.5
methylthio	CSN1CCN(CN)CC1	CSN1[CH]CN(CN)CC1 + [H]	93.7
benzyl	NCN1CCN(Cc2ccccc2)CC1	NCN1C[CH]N(Cc2ccccc2)CC1 + [H]	93.8
hydroxymethyl	NCN1CCN(CO)CC1	NCN1C[CH]N(CO)CC1 + [H]	94.0
amino	NCN1CCN(N)CC1	NCN1C[CH]N(N)CC1 + [H]	94.1
methoxycarbonyl	COC(=O)N1CCN(CN)CC1	COC(=O)N1[CH]CN(CN)CC1 + [H]	94.2
ethynyl	C#CN1CCN(CN)CC1	C#CN1[CH]CN(CN)CC1 + [H]	94.2
nitro	NCN1CCN([N+](=O)[O-])CC1	NCN1C[CH]N([N+](=O)[O-])CC1 + [H]	94.2
formyl	NCN1CCN(C=O)CC1	NCN1C[CH]N(C=O)CC1 + [H]	94.4
mercapto	NCN1CCN(S)CC1	NCN1C[CH]N(S)CC1 + [H]	94.9
acetamido	CC(=O)NN1CCN(CN)CC1	CC(=O)NN1[CH]CN(CN)CC1 + [H]	94.9
carboxy	NCN1CCN(C(=O)O)CC1	NCN1C[CH]N(C(=O)O)CC1 + [H]	95.5
methylsulfonyl	CS(=O)(=O)N1CCN(CN)CC1	CS(=O)(=O)N1[CH]CN(CN)CC1 + [H]	95.7
cyano	N#CN1CCN(CN)CC1	N#CN1[CH]CN(CN)CC1 + [H]	95.8
methoxy	CON1CCN(CN)CC1	CON1[CH]CN(CN)CC1 + [H]	96.2
trifluoromethyl	NCN1CCN(C(F)(F)F)CC1	NCN1C[CH]N(C(F)(F)F)CC1 + [H]	96.4
hydroxy	NCN1CCN(O)CC1	NCN1C[CH]N(O)CC1 + [H]	96.5
acetoxy	CC(=O)ON1CCN(CN)CC1	CC(=O)ON1[CH]CN(CN)CC1 + [H]	96.7

substituent	molecule	product	bond dissociation enthalpy (kcal/mol)
phenyl	NC(O)(Cc1ccccc1)OC(F)(F)F	NC(O)([CH]c1ccccc1)OC(F)(F)F + [H]	93.6
formyl	NC(O)(CC=O)OC(F)(F)F	NC(O)([CH]C=O)OC(F)(F)F + [H]	96.9
chloromethyl	NC(O)(CCCl)OC(F)(F)F	NC(O)([CH]CCl)OC(F)(F)F + [H]	99.0
silyl	NC(O)(C[SiH3])OC(F)(F)F	NC(O)([CH][SiH3])OC(F)(F)F + [H]	99.5
hydroxymethyl	NC(O)(CCO)OC(F)(F)F	NC(O)([CH]CO)OC(F)(F)F + [H]	104.1
H	CC(N)(O)OC(F)(F)F	[CH2]C(N)(O)OC(F)(F)F + [H]	104.3

**Deprotonation enthalpy**

substituent	molecule	product	deprotonation enthalpy (kcal/mol)
nitro	CN1CCC([N+](=O)[O-])CC1=O	CN1CCC([N+](=O)[O-])[CH-]C1=O	357.0
methylsulfonyl	CN1CCC(S(C)(=O)=O)CC1=O	CN1CCC(S(C)(=O)=O)[CH-]C1=O	357.8
carboxy	CN1CCC(C(=O)O)CC1=O	CN1CCC(C(=O)O)[CH-]C1=O	361.8
cyano	CN1CCC(C#N)CC1=O	CN1CCC(C#N)[CH-]C1=O	362.9
fluoro	CN1CCC(F)CC1=O	CN1CCC(F)[CH-]C1=O	362.9
carbamoyl	CN1CCC(C(N)=O)CC1=O	CN1CCC(C(N)=O)[CH-]C1=O	363.3
acetamido	CC(=O)NC1CCN(C)C(=O)C1	CC(=O)NC1[CH-]C(=O)N(C)CC1	363.7
hydroxy	CN1CCC(O)CC1=O	CN1CCC(O)[CH-]C1=O	365.0
formyl	CN1CCC(C=O)CC1=O	CN1CCC(C=O)[CH-]C1=O	365.4
trifluoromethyl	CN1CCC(C(F)(F)F)CC1=O	CN1CCC(C(F)(F)F)[CH-]C1=O	365.9
methylthio	CSC1CCN(C)C(=O)C1	CSC1[CH-]C(=O)N(C)CC1	366.6
acetyl	CC(=O)C1CCN(C)C(=O)C1	CC(=O)C1[CH-]C(=O)N(C)CC1	367.5
hydroxymethyl	CN1CCC(CO)CC1=O	CN1CCC(CO)[CH-]C1=O	367.5
methoxycarbonyl	COC(=O)C1CCN(C)C(=O)C1	COC(=O)C1[CH-]C(=O)N(C)CC1	369.3
methoxy	COC1CCN(C)C(=O)C1	COC1[CH-]C(=O)N(C)CC1	369.7
phenyl	CN1CCC(c2ccccc2)CC1=O	CN1CCC(c2ccccc2)[CH-]C1=O	370.6
amino	CN1CCC(N)CC1=O	CN1CCC(N)[CH-]C1=O	371.6
ethynyl	C#CC1CCN(C)C(=O)C1	C#CC1[CH-]C(=O)N(C)CC1	371.6
aminomethyl	CN1CCC(CN)CC1=O	CN1CCC(CN)[CH-]C1=O	371.7
dimethylamino	CN1CCC(N(C)C)CC1=O	CN1CCC(N(C)C)[CH-]C1=O	371.8
vinyl	C=CC1CCN(C)C(=O)C1	C=CC1[CH-]C(=O)N(C)CC1	372.3
benzyl	CN1CCC(Cc2ccccc2)CC1=O	CN1CCC(Cc2ccccc2)[CH-]C1=O	372.5
tert-butyl	CN1CCC(C(C)(C)C)CC1=O	CN1CCC(C(C)(C)C)[CH-]C1=O	373.4
isopropyl	CC(C)C1CCN(C)C(=O)C1	CC(C)C1[CH-]C(=O)N(C)CC1	374.5
cyclopropyl	CN1CCC(C2CC2)CC1=O	CN1CCC(C2CC2)[CH-]C1=O	374.5
ethyl	CCC1CCN(C)C(=O)C1	CCC1[CH-]C(=O)N(C)CC1	374.8
methyl	CC1CCN(C)C(=O)C1	CC1[CH-]C(=O)N(C)CC1	375.5
H	CN1CCCCC1=O	CN1CCC[CH-]C1=O	376.9